## Bonds broken and formed (calculated, gas phase, 298.15 K, bond dissociation enthalpies in kJ/mol, ±2 kJ/mol)

COCC#CCN(C)C + N -> CN(C)CC#CCN + CO; broken C-O in COCC#CCN(C)C 301.9, N-H in N 448.6; formed C-N in CN(C)CC#CCN 307.6, O-H in CO 438.1; ΔH 750.5 - 745.7 = 4.8 kJ/mol

CS(=O)(=O)c1cnc(C(F)(F)F)nc1 + C -> Cc1ncc(S(C)(=O)=O)cn1 + FC(F)F; broken C-C in CS(=O)(=O)c1cnc(C(F)(F)F)nc1 428.6, C-H in C 438.0; formed C-C in Cc1ncc(S(C)(=O)=O)cn1 435.2, C-H in FC(F)F 446.1; ΔH 866.6 - 881.3 = -14.7 kJ/mol